Reaction thermochemistry, calculated (gas phase, 298.15 K, ±0.6 kcal/mol):

| reaction | type | reaction enthalpy (kcal/mol) | Gibbs energy of reaction (kcal/mol) |
| --- | --- | --- | --- |
| O=C(OCCl)C(O)F + O → O=C(OCO)C(O)F + Cl | exchange of chlorine for hydroxyl | -3.1 | -2.2 |
| O=C(OCCl)C(O)F + ClCl → O=C(OCCl)C(O)(F)Cl + Cl | chlorination of a saturated carbon | -27.6 | -26.7 |
| CC(=O)Nc1cccc(C(C)(C)C)c1 + O[N+](=O)[O-] → CC(=O)Nc1cc([N+](=O)[O-])cc(C(C)(C)C)c1 + O | nitration of the aromatic ring with nitric acid | -31.4 | -29.9 |
| CC(=O)Nc1cccc(C(C)(C)C)c1 + O → CC(=O)O + CC(C)(C)c1cccc(N)c1 | hydrolysis of the C(=O)-N bond | 1.9 | 0.5 |
| CC(=O)NCN=CCCl + C → C=NCNC(C)=O + CCCl | exchange of groups with methane | 6.1 | 4.2 |
| CC(=O)NCN=CCCl + ClCl → CC(=O)NC(Cl)N=CCCl + Cl | chlorination of a saturated carbon | -29.8 | -29.3 |